## Computed deprotonation enthalpies of Cc1nncc(CO)n1 (gas phase, 298.15 K, machine-learned potential, ±2 kJ/mol)

| ion formed | atom | deprotonation enthalpy (kJ/mol) |
| --- | --- | --- |
| Cc1nncc(C[O-])n1 | O | 1503 |